Geometry (computed, gas phase, Å, at the energy minimum):

C=C[C@H](N/C=C/CN)B(O)O, C6H13BN2O2:

24
C=C[C@H](N/C=C/CN)B(O)O
C 0.1150 -0.8503 -2.4467
C -0.6495 -0.7700 -1.3559
C -0.9854 0.5128 -0.6473
N -1.1212 0.3342 0.7820
C 0.0134 0.2252 1.5706
C 1.2714 0.0150 1.1562
C 2.4012 -0.1792 2.1218
N 2.9846 -1.5267 2.1417
B -2.3118 1.1473 -1.2567
O -2.6381 1.0320 -2.5688
O -3.1182 1.8577 -0.4231
H 0.2753 -1.7905 -2.9531
H 0.6218 0.0217 -2.8432
H -1.1236 -1.6595 -0.9555
H -0.1800 1.2359 -0.8700
H -1.8578 0.8841 1.1903
H -0.1918 0.2924 2.6334
H 1.4957 -0.0812 0.1008
H 2.0571 0.0507 3.1316
H 3.2143 0.5150 1.9045
H 3.4046 -1.7265 1.2426
H 2.2400 -2.2036 2.2543
H -2.0320 0.4478 -3.0339
H -3.8850 2.2156 -0.8759

Rotational constants (GHz): 2.012, 0.509, 0.424

C=C[C@H](N/C=C\CN)B(O)O, C6H13BN2O2:

24
C=C[C@H](N/C=C\CN)B(O)O
C -0.3656 1.7331 3.2093
C 0.3727 1.1266 2.2780
C -0.1068 0.8043 0.8947
N 0.3438 -0.5184 0.4488
C -0.6030 -1.5124 0.2803
C -0.6231 -2.3823 -0.7424
C 0.3327 -2.2886 -1.8960
N 0.1859 -0.9870 -2.5893
B 0.2780 1.9450 -0.1731
O 0.4666 1.6735 -1.4811
O 0.3899 3.2419 0.2221
H -1.4053 1.9770 3.0282
H 0.0432 1.9893 4.1757
H 1.4062 0.8728 2.4876
H -1.2044 0.8148 0.9106
H 0.9735 -0.4654 -0.3350
H -1.3423 -1.5688 1.0698
H -1.3592 -3.1719 -0.7356
H 0.1722 -3.1304 -2.5719
H 1.3695 -2.3534 -1.5557
H -0.7616 -0.9143 -2.9412
H 0.7962 -0.9562 -3.3979
H 0.3430 0.7458 -1.7599
H 0.2977 3.3253 1.1741

Rotational constants (GHz): 1.661, 0.692, 0.512